**Calculated conformers (gas phase, atoms numbered as in the SMILES, hydrogens last, from a machine-learned potential, ±0.004 eV)**

CN[C@H]1C[C@H](NS(=O)(=O)c2cc(N)n(CN)c2)N[C@H](C)C1:

{"conformer": "1", "shape": "C1-N2-C3-C4 168°; C4-C5-N6-S7 103°; C5-N6-S7-O8 53°; N6-S7-C10-C11 -76°; C11-C12-N13-H32 -12°; N2 on C3 equatorial; N6 on C5 axial; C20 on C19 axial", "energy_above_the_lowest_ev": 0.000}
{"conformer": "2", "shape": "C1-N2-C3-C4 165°; C4-C5-N6-S7 104°; C5-N6-S7-O8 -169°; N6-S7-C10-C11 84°; C11-C12-N13-H32 -7°; N2 on C3 axial; N6 on C5 equatorial; C20 on C19 equatorial", "energy_above_the_lowest_ev": 0.007}
{"conformer": "3", "shape": "C1-N2-C3-C4 -54°; C4-C5-N6-S7 157°; C5-N6-S7-O8 167°; N6-S7-C10-C11 -66°; C11-C12-N13-H32 -132°; N2 on C3 axial; N6 on C5 equatorial; C20 on C19 equatorial; hydrogen bond N18-H···O9 2.29 Å", "energy_above_the_lowest_ev": 0.017}
{"conformer": "4", "shape": "C1-N2-C3-C4 168°; C4-C5-N6-S7 -49°; C5-N6-S7-O8 80°; N6-S7-C10-C11 -70°; C11-C12-N13-H32 7°; N2 on C3 axial; N6 on C5 equatorial; C20 on C19 equatorial", "energy_above_the_lowest_ev": 0.019}
{"conformer": "5", "shape": "C1-N2-C3-C4 173°; C4-C5-N6-S7 157°; C5-N6-S7-O8 30°; N6-S7-C10-C11 -63°; C11-C12-N13-H32 -16°", "energy_above_the_lowest_ev": 0.035}

CN[C@H]1C[C@H](NS(=O)(=O)c2cc(N)n(CN)c2)N[C@@H](C)C1:

{"conformer": "1", "shape": "C1-N2-C3-C4 169°; C4-C5-N6-S7 113°; C5-N6-S7-O8 -175°; N6-S7-C10-C11 -75°; C11-C12-N13-H32 -13°; N2 on C3 equatorial; N6 on C5 axial; C20 on C19 equatorial", "energy_above_the_lowest_ev": 0.000}
{"conformer": "2", "shape": "C1-N2-C3-C4 61°; C4-C5-N6-S7 100°; C5-N6-S7-O8 -176°; N6-S7-C10-C11 88°; C11-C12-N13-H32 103°; N2 on C3 equatorial; N6 on C5 axial; C20 on C19 equatorial", "energy_above_the_lowest_ev": 0.018}
{"conformer": "3", "shape": "C1-N2-C3-C4 74°; C4-C5-N6-S7 63°; C5-N6-S7-O8 -67°; N6-S7-C10-C11 69°; C11-C12-N13-H32 -132°; N2 on C3 equatorial; N6 on C5 axial; C20 on C19 equatorial", "energy_above_the_lowest_ev": 0.046}
{"conformer": "4", "shape": "C1-N2-C3-C4 -70°; C4-C5-N6-S7 168°; C5-N6-S7-O8 3°; N6-S7-C10-C11 -78°; C11-C12-N13-H32 -7°; N2 on C3 equatorial; N6 on C5 axial; C20 on C19 equatorial", "energy_above_the_lowest_ev": 0.075}
{"conformer": "5", "shape": "C1-N2-C3-C4 64°; C4-C5-N6-S7 157°; C5-N6-S7-O8 -177°; N6-S7-C10-C11 -77°; C11-C12-N13-H32 79°; N2 on C3 equatorial; N6 on C5 axial; C20 on C19 equatorial; hydrogen bond N18-H···O9 2.30 Å", "energy_above_the_lowest_ev": 0.096}